# Star of single atoms of S and Zn, Zn9S12, calculated

Start (Å):
S -0.11 7.00 0.00
S -0.52 5.02 -0.01
S -1.19 3.24 -0.13
S -1.94 1.26 0.02
Zn -2.46 -0.74 -0.03
Zn -3.09 -2.59 -0.02
Zn -3.79 -4.55 -0.04
S -1.85 -4.07 -0.04
Zn -0.18 -2.85 -0.10
S 1.49 -1.66 0.07
S 3.04 -0.42 -0.03
Zn 4.67 0.73 -0.04
S 6.29 1.99 0.03
S 2.98 2.19 0.07
S 0.98 2.16 -0.04
Zn -3.07 2.24 -0.05
S -5.05 2.21 0.05
S -4.73 0.64 0.02
Zn 1.82 -4.03 0.07
Zn 3.46 -5.20 0.04
Zn 3.16 -2.62 0.13

Relaxed: Zn6S10 and Zn3S2
Energy released: 3734 kJ/mol, ±2%

Relaxed positions (Å):
S -1.71 3.76 -1.22
S -0.03 2.79 -0.55
S -2.25 0.90 1.30
S -3.83 -0.12 2.27
Zn -5.44 0.98 1.33
Zn -2.56 -0.26 -0.75
Zn -4.71 0.71 -1.60
S -2.07 -2.29 -1.37
Zn -0.73 -2.51 0.29
S 0.46 -2.80 2.04
S 5.97 0.46 0.19
Zn 7.07 -1.25 -0.46
S 8.17 -2.94 -1.16
S 1.40 -0.03 -1.15
S -0.15 1.03 -1.66
Zn -3.19 2.50 -0.12
S -5.42 3.10 0.29
S -6.69 1.53 -0.50
Zn 2.19 -1.71 1.34
Zn 9.26 -3.25 0.73
Zn 4.18 -0.63 0.76

Heated to 2200 K, 1.5 ps at each temperature: Zn9S12